## Calculated tautomeric equilibria (gas phase, 298.15 K, ±1.2 to 3 kJ/mol)

tautomer A	tautomer B	ΔH (A to B) (kJ/mol)	ΔG (A to B) (kJ/mol)	B at equilibrium (%)
NC(=O)CC(=O)C=CCCO	N=C(O)CC(=O)CC=CCO	75	71	<1
NC(=O)CC(=O)C=CCCO	NC(=O)CC(=O)CC=CCO	7	8	4
NC(=O)CC(=O)C=CCCO	N=C(O)C=C(O)C=CCCO	53	54	<1
NC(=O)CC(=O)C=CCCO	N=C(O)CC(=O)C=CCCO	64	63	<1
CC(=O)Oc1cccc(Cl)c1	C=C(O)Oc1cccc(Cl)c1	102	104	<1
CC(=O)NCC=CCC(C)C	C=C(O)NCC=CCC(C)C	104	107	<1
CC(=O)NCC=CCC(C)C	CC(O)=NCC=CCC(C)C	57	59	<1
Cc1ccnc(C(C)C)c1	CC1=CC(=C(C)C)NC=C1	94	91	<1
NC(CCO)C[N+](=O)[O-]	NC(C=[N+]([O-])O)CCO	44	44	<1
COC(=O)c1c[nH]c2cc(C(=O)O)ccc12	COC(=O)C1C=Nc2cc(C(=O)O)ccc21	73	72	<1
COC(=O)c1c[nH]c2cc(C(=O)O)ccc12	COC(O)=C1C=Nc2cc(C(=O)O)ccc21	126	124	<1
COC(=O)c1c[nH]c2cc(C(=O)O)ccc12	COC(=O)C1=C2C=CC(C(=O)O)C=C2N=C1	159	157	<1
COC(=O)c1c[nH]c2cc(C(=O)O)ccc12	COC(=O)C1=c2ccc(=C(O)O)cc2N=C1	176	175	<1
O=Cc1ccc(O)s1	O=CC1=CCC(=O)S1	-6	-6	93
O=Cc1ccc(O)s1	O=CC1C=CC(=O)S1	3	2	27
O=Cc1ccc(O)s1	O=C1C=CC(=CO)S1	-6	-5	89
CC(=O)NC1CCCC([N+](=O)[O-])O1	C=C(O)NC1CCCC(=[N+]([O-])O)O1	158	158	<1
CC(=O)NC1CCCC([N+](=O)[O-])O1	CC(=O)NC1CCCC(=[N+]([O-])O)O1	64	60	<1
CC(=O)NC1CCCC([N+](=O)[O-])O1	C=C(O)NC1CCCC([N+](=O)[O-])O1	108	108	<1
CC(=O)NC1CCCC([N+](=O)[O-])O1	CC(O)=NC1CCCC(=[N+]([O-])O)O1	99	100	<1
CC(=O)c1nc(CO)cs1	C=C(O)c1nc(CO)cs1	40	44	<1
Nc1ncno1	N=c1nc[nH]o1	102	102	<1
Nc1ncno1	N=c1[nH]cno1	50	50	<1
CC(=O)Nc1ccncc1Cl	CC(O)=Nc1ccncc1Cl	46	48	<1
CC(=O)Nc1ccncc1Cl	C=C(O)Nc1ccncc1Cl	100	102	<1
CC(=O)Nc1ccncc1Cl	C=C(O)N=c1cc[nH]cc1Cl	157	160	<1
CC(=O)Nc1ccncc1Cl	CC(=O)N=c1cc[nH]cc1Cl	84	84	<1
COCC(=O)Nc1cccc(-c2ccccc2)c1	COCC(O)=Nc1cccc(-c2ccccc2)c1	61	61	<1
COCC(=O)Nc1cccc(-c2ccccc2)c1	COC=C(O)Nc1cccc(-c2ccccc2)c1	107	107	<1